## Reaction energies (calculated, isolated molecules, 298.15 K, ±0.6 to 1.1 kcal/mol)

reaction: type | reaction enthalpy (kcal/mol) | ΔG (kcal/mol)
CC(C)c1cnc(C=O)cn1 + ClCl = CC(C)(Cl)c1cnc(C=O)cn1 + Cl: chlorination of a saturated carbon | -29.8 | -28.7
CC(C)c1cnc(C=O)cn1 + ClCl = CC(CCl)c1cnc(C=O)cn1 + Cl: chlorination of a saturated carbon | -28.7 | -27.9
CC(C)c1cnc(C=O)cn1 + OO = CC(C)c1cnc(C(=O)O)cn1 + O: oxidation of the C(=O)-H group with hydrogen peroxide | -87.4 | -85.6
CC(C)c1cnc(C=O)cn1 + O[N+](=O)[O-] = CC(C)c1cnc(C=O)c([N+](=O)[O-])n1 + O: nitration of the aromatic ring with nitric acid | -21.7 | -20.4
C=C(O)Cc1ccncc1 + C=CC=C = OC1(Cc2ccncc2)CC=CCC1: Diels-Alder reaction with 1,3-butadiene | -38.3 | -23.0
C=C(O)Cc1ccncc1 + Br = CC(O)(Br)Cc1ccncc1: addition of hydrogen bromide to the C=C bond | -18.3 | -6.8
C=C(O)Cc1ccncc1 + C = C=CO + CCc1ccncc1: exchange of groups with methane | 7.3 | 5.2
C=C(O)Cc1ccncc1 + O[N+](=O)[O-] = C=C(O)Cc1ccncc1[N+](=O)[O-] + O: nitration of the aromatic ring with nitric acid | -27.3 | -25.0
c1nnc(CCc2cc(NCc3nnns3)cs2)[nH]1 + ClCl = Clc1c(NCc2nnns2)csc1CCc1nnc[nH]1 + Cl: chlorination of the aromatic ring | -26.7 | -26.6
c1nnc(CCc2cc(NCc3nnns3)cs2)[nH]1 + O[N+](=O)[O-] = O=[N+]([O-])c1c(NCc2nnns2)csc1CCc1nnc[nH]1 + O: nitration of the aromatic ring with nitric acid | -28.9 | -27.0
c1nnc(CCc2cc(NCc3nnns3)cs2)[nH]1 + C = CNc1csc(CCc2nnc[nH]2)c1 + Cc1nnns1: exchange of groups with methane | 4.5 | 0.1
c1nnc(CCc2cc(NCc3nnns3)cs2)[nH]1 + C = CCc1cc(NCc2nnns2)cs1 + Cc1nnc[nH]1: exchange of groups with methane | 6.3 | 2.1
CCc1cn[nH]n1 + O[N+](=O)[O-] = CCc1n[nH]nc1[N+](=O)[O-] + O: nitration of the aromatic ring with nitric acid | -24.7 | -23.0
CCc1cn[nH]n1 + ClCl = CCc1n[nH]nc1Cl + Cl: chlorination of the aromatic ring | -27.0 | -26.4
CCc1cn[nH]n1 + ClCl = CC(Cl)c1cn[nH]n1 + Cl: chlorination of a saturated carbon | -29.1 | -28.3
CCc1cn[nH]n1 + ClCl = ClCCc1cn[nH]n1 + Cl: chlorination of a saturated carbon | -28.5 | -27.8
CC(C)C1CCN(C(C)(C)C)CC1 + ClCl = CC(C)C1CCN(C(C)(C)C)C(Cl)C1 + Cl: chlorination of a saturated carbon | -37.6 | -36.6
CC(C)C1CCN(C(C)(C)C)CC1 + ClCl = CC(C)C1(Cl)CCN(C(C)(C)C)CC1 + Cl: chlorination of a saturated carbon | -33.9 | -32.7
CC(C)C1CCN(C(C)(C)C)CC1 + C = CC + CC(C)C1CCN(C(C)C)CC1: exchange of groups with methane | 3.3 | 1.9
C#CCC(C=C)OC#N + BrBr = C#CCC(OC#N)C(Br)CBr: addition of bromine to the C=C bond | -28.1 | -15.9
C#CCC(C=C)OC#N + C=CC=C = C#CCC(OC#N)C1CC=CCC1: Diels-Alder reaction with 1,3-butadiene | -41.1 | -25.8
C#CCC(C=C)OC#N + Cl = C#CCC(CCCl)OC#N: addition of hydrogen chloride to the C=C bond | -16.4 | -5.2
C#CCC(C=C)OC#N + O = C#CCC(CCO)OC#N: addition of water to the C=C bond | -10.8 | 0.7